# Heats of reaction, computed (isolated molecules, 298.15 K, machine-learned potential, ±3 kJ/mol)

{"reaction": "C[Si](C)(c1nnns1)C(O)S + ClCl (chlorine) ⇌ C[Si](C)(c1nnns1)C(O)(S)Cl + Cl (hydrogen chloride)", "type": "chlorination of a saturated carbon", "heat_of_reaction_kj_per_mol": -131, "delta_g_kj_per_mol": -129}
{"reaction": "C[Si](C)(c1nnns1)C(O)S ⇌ C[Si](C)(C(=O)S)c1nnns1 + [H][H] (hydrogen)", "type": "loss of hydrogen from the alcohol", "heat_of_reaction_kj_per_mol": 54, "delta_g_kj_per_mol": 16}
{"reaction": "C[Si](C)(c1nnns1)C(O)S + ClCl (chlorine) ⇌ C[Si](CCl)(c1nnns1)C(O)S + Cl (hydrogen chloride)", "type": "chlorination of a saturated carbon", "heat_of_reaction_kj_per_mol": -102, "delta_g_kj_per_mol": -102}
{"reaction": "CC(=O)NC1CC(C#N)C(=O)O1 + ClCl (chlorine) ⇌ CC(=O)NC1CC(Cl)(C#N)C(=O)O1 + Cl (hydrogen chloride)", "type": "chlorination of a saturated carbon", "heat_of_reaction_kj_per_mol": -83, "delta_g_kj_per_mol": -81}
{"reaction": "CC(=O)NC1CC(C#N)C(=O)O1 + C (methane) ⇌ CC (ethane) + N#CC1CC(NC=O)OC1=O", "type": "exchange of groups with methane", "heat_of_reaction_kj_per_mol": 48, "delta_g_kj_per_mol": 45}
{"reaction": "CC(=O)NC1CC(C#N)C(=O)O1 + O (water) ⇌ CC(=O)O (acetic acid) + N#CC1CC(N)OC1=O", "type": "hydrolysis of the C(=O)-N bond", "heat_of_reaction_kj_per_mol": 7, "delta_g_kj_per_mol": 0}
{"reaction": "CC(=O)NC1CC(C#N)C(=O)O1 + ClCl (chlorine) ⇌ N#CC1CC(NC(=O)CCl)OC1=O + Cl (hydrogen chloride)", "type": "chlorination of a saturated carbon", "heat_of_reaction_kj_per_mol": -108, "delta_g_kj_per_mol": -103}
{"reaction": "CC(=O)NC1CC(C#N)C(=O)O1 + O (water) ⇌ CC(=O)NC1CC(C(N)=O)C(=O)O1", "type": "addition of water to the C≡N bond", "heat_of_reaction_kj_per_mol": -110, "delta_g_kj_per_mol": -61}
{"reaction": "COC(=O)CP(C)(C)=O + C (methane) ⇌ CCP(C)(C)=O + COC=O (methyl formate)", "type": "exchange of groups with methane", "heat_of_reaction_kj_per_mol": 41, "delta_g_kj_per_mol": 31}
{"reaction": "COC(=O)CP(C)(C)=O + ClCl (chlorine) ⇌ CP(C)(=O)CC(=O)OCCl + Cl (hydrogen chloride)", "type": "chlorination of a saturated carbon", "heat_of_reaction_kj_per_mol": -120, "delta_g_kj_per_mol": -116}
{"reaction": "COC(=O)CP(C)(C)=O + C (methane) ⇌ COC(C)=O (methyl acetate) + CP(C)(C)=O (trimethylphosphine oxide)", "type": "exchange of groups with methane", "heat_of_reaction_kj_per_mol": 6, "delta_g_kj_per_mol": -4}
{"reaction": "COC(=O)CP(C)(C)=O + ClCl (chlorine) ⇌ COC(=O)CP(C)(=O)CCl + Cl (hydrogen chloride)", "type": "chlorination of a saturated carbon", "heat_of_reaction_kj_per_mol": -102, "delta_g_kj_per_mol": -99}
{"reaction": "COC(=O)CP(C)(C)=O + O (water) ⇌ CO (methanol) + CP(C)(=O)CC(=O)O", "type": "hydrolysis of the C(=O)-O bond", "heat_of_reaction_kj_per_mol": 17, "delta_g_kj_per_mol": 14}
{"reaction": "CN(C)C1(Cl)CCCN1 ⇌ CN(C)C1=CCCN1 + Cl (hydrogen chloride)", "type": "loss of hydrogen chloride", "heat_of_reaction_kj_per_mol": 62, "delta_g_kj_per_mol": 16}
{"reaction": "CN(C)C1(Cl)CCCN1 + ClCl (chlorine) ⇌ CN(C)C1(Cl)CCC(Cl)N1 + Cl (hydrogen chloride)", "type": "chlorination of a saturated carbon", "heat_of_reaction_kj_per_mol": -145, "delta_g_kj_per_mol": -144}
{"reaction": "CN(C)C1(Cl)CCCN1 + O (water) ⇌ CN(C)C1(O)CCCN1 + Cl (hydrogen chloride)", "type": "exchange of chlorine for hydroxyl", "heat_of_reaction_kj_per_mol": 10, "delta_g_kj_per_mol": 12}
{"reaction": "CN(C)C1(Cl)CCCN1 + ClCl (chlorine) ⇌ CN(CCl)C1(Cl)CCCN1 + Cl (hydrogen chloride)", "type": "chlorination of a saturated carbon", "heat_of_reaction_kj_per_mol": -129, "delta_g_kj_per_mol": -127}